Deprotonation enthalpies, calculated (isolated molecules, 298.15 K, from a machine-learned potential, ±0.02 eV)

CON(C)C(=O)O

{"ion_formed": "CON(C)C(=O)[O-]", "atom": "O", "deprotonation_enthalpy_ev": 14.739}

NC(C(=O)OC[N+](=O)[O-])C(F)(F)F

{"ion_formed": "N[C-](C(=O)OC[N+](=O)[O-])C(F)(F)F", "atom": "C", "deprotonation_enthalpy_ev": 14.746}
{"ion_formed": "NC(C(=O)O[CH-][N+](=O)[O-])C(F)(F)F", "atom": "C", "deprotonation_enthalpy_ev": 14.915}
{"ion_formed": "[NH-]C(C(=O)OC[N+](=O)[O-])C(F)(F)F", "atom": "N", "deprotonation_enthalpy_ev": 15.779}

NCCC(N)C(N)=O

{"ion_formed": "[NH-]C(=O)C(N)CCN", "atom": "N", "deprotonation_enthalpy_ev": 15.503}
{"ion_formed": "NCC[C-](N)C(N)=O", "atom": "C", "deprotonation_enthalpy_ev": 16.168}
{"ion_formed": "[NH-]C(CCN)C(N)=O", "atom": "N", "deprotonation_enthalpy_ev": 16.282}

Nc1cc2cccc(S)c2[nH]1

{"ion_formed": "Nc1cc2cccc([S-])c2[nH]1", "atom": "S", "deprotonation_enthalpy_ev": 14.589}
{"ion_formed": "Nc1cc2cccc(S)c2[n-]1", "atom": "N", "deprotonation_enthalpy_ev": 14.775}
{"ion_formed": "[NH-]c1cc2cccc(S)c2[nH]1", "atom": "N", "deprotonation_enthalpy_ev": 15.236}

O=CCC(=O)C[N+](=O)[O-]

{"ion_formed": "O=CCC(=O)[CH-][N+](=O)[O-]", "atom": "C", "deprotonation_enthalpy_ev": 14.020}
{"ion_formed": "O=C[CH-]C(=O)C[N+](=O)[O-]", "atom": "C", "deprotonation_enthalpy_ev": 14.060}

CC(=O)c1cccc(C(=O)CC=O)c1

{"ion_formed": "CC(=O)c1cccc(C(=O)[CH-]C=O)c1", "atom": "C", "deprotonation_enthalpy_ev": 14.400}
{"ion_formed": "[CH2-]C(=O)c1cccc(C(=O)CC=O)c1", "atom": "C", "deprotonation_enthalpy_ev": 15.302}